Calculated conformers (isolated molecules, atoms numbered as in the SMILES, hydrogens last, from a machine-learned potential, ±0.1 kcal/mol)

S/C=C/C=C\C=C\CCl:

conformer,shape,energy above the lowest (kcal/mol)
1,H10-S1-C2-C3 0°; C2-C3-C4-C5 -180°; C4-C5-C6-C7 179°; C6-C7-C8-Cl9 -117°,0.00
2,H10-S1-C2-C3 179°; C2-C3-C4-C5 -180°; C4-C5-C6-C7 178°; C6-C7-C8-Cl9 -118°,0.24
3,H10-S1-C2-C3 0°; C2-C3-C4-C5 -180°; C4-C5-C6-C7 180°; C6-C7-C8-Cl9 0°,0.55
4,H10-S1-C2-C3 0°; C2-C3-C4-C5 175°; C4-C5-C6-C7 -43°; C6-C7-C8-Cl9 -115°,2.52
5,H10-S1-C2-C3 -177°; C2-C3-C4-C5 175°; C4-C5-C6-C7 -42°; C6-C7-C8-Cl9 -115°,3.13

S/C=C/C=C/C=C/Cl:

conformer,shape,energy above the lowest (kcal/mol)
1,H9-S1-C2-C3 0°; C2-C3-C4-C5 -180°; C4-C5-C6-C7 -180°,0.00
2,H9-S1-C2-C3 180°; C2-C3-C4-C5 180°; C4-C5-C6-C7 180°,0.28
3,H9-S1-C2-C3 -1°; C2-C3-C4-C5 178°; C4-C5-C6-C7 -33°,3.14
4,H9-S1-C2-C3 177°; C2-C3-C4-C5 179°; C4-C5-C6-C7 -32°,3.41
5,H9-S1-C2-C3 -5°; C2-C3-C4-C5 -32°; C4-C5-C6-C7 -34°,6.00

S/C=C/C=C/C=C\Cl:

conformer,shape,energy above the lowest (kcal/mol)
1,H9-S1-C2-C3 0°; C2-C3-C4-C5 -180°; C4-C5-C6-C7 -180°,0.00
2,H9-S1-C2-C3 -179°; C2-C3-C4-C5 -180°; C4-C5-C6-C7 -180°,0.34
3,H9-S1-C2-C3 157°; C2-C3-C4-C5 -26°; C4-C5-C6-C7 -179°,3.15
4,H9-S1-C2-C3 4°; C2-C3-C4-C5 25°; C4-C5-C6-C7 179°,3.16
5,H9-S1-C2-C3 1°; C2-C3-C4-C5 180°; C4-C5-C6-C7 -3°,3.59

S/C=C/C=C\C=C/Cl:

conformer,shape,energy above the lowest (kcal/mol)
1,H9-S1-C2-C3 1°; C2-C3-C4-C5 180°; C4-C5-C6-C7 180°,0.00
2,H9-S1-C2-C3 -180°; C2-C3-C4-C5 180°; C4-C5-C6-C7 180°,0.23
3,H9-S1-C2-C3 -5°; C2-C3-C4-C5 -40°; C4-C5-C6-C7 172°,3.01
4,H9-S1-C2-C3 156°; C2-C3-C4-C5 -39°; C4-C5-C6-C7 172°,3.06

S/C=C/C=C/C=C/Oc1ccccc1:

conformer,shape,energy above the lowest (kcal/mol)
1,H15-S1-C2-C3 -1°; C2-C3-C4-C5 180°; C4-C5-C6-C7 180°; C6-C7-O8-C9 -155°; C7-O8-C9-C10 -153°,0.00
2,H15-S1-C2-C3 155°; C2-C3-C4-C5 -180°; C4-C5-C6-C7 -180°; C6-C7-O8-C9 154°; C7-O8-C9-C10 153°,0.19
3,H15-S1-C2-C3 -178°; C2-C3-C4-C5 180°; C4-C5-C6-C7 179°; C6-C7-O8-C9 -155°; C7-O8-C9-C10 -153°,0.29
4,H15-S1-C2-C3 2°; C2-C3-C4-C5 -180°; C4-C5-C6-C7 -180°; C6-C7-O8-C9 3°; C7-O8-C9-C10 -99°,0.63
5,H15-S1-C2-C3 149°; C2-C3-C4-C5 -179°; C4-C5-C6-C7 180°; C6-C7-O8-C9 -1°; C7-O8-C9-C10 -86°,0.80

S/C=C/C=C\C=C/Oc1ccccc1:

conformer,shape,energy above the lowest (kcal/mol)
1,H15-S1-C2-C3 -1°; C2-C3-C4-C5 179°; C4-C5-C6-C7 177°; C6-C7-O8-C9 153°; C7-O8-C9-C10 152°,0.00
2,H15-S1-C2-C3 156°; C2-C3-C4-C5 -179°; C4-C5-C6-C7 178°; C6-C7-O8-C9 155°; C7-O8-C9-C10 -30°,0.21
3,H15-S1-C2-C3 -157°; C2-C3-C4-C5 170°; C4-C5-C6-C7 -44°; C6-C7-O8-C9 142°; C7-O8-C9-C10 -19°,2.78